# Vibrations (computed, gas phase, harmonic)

## COc1ccc([C@@H]2C(=O)N[C@@H]2C(N)=O)cc1, C11H12N2O3

Frequencies (harmonic, cm-1): 33, 52, 70, 86, 89, 119, 150, 221, 231, 266, 275, 311, 352, 378, 423, 426, 444, 487, 520, 532, 552, 577, 602, 644, 668, 721, 754, 762, 813, 829, 833, 846, 931, 959, 967, 983, 995, 1033, 1046, 1082, 1106, 1131, 1145, 1183, 1184, 1205, 1213, 1219, 1275, 1288, 1320, 1342, 1346, 1354, 1372, 1409, 1452, 1480, 1507, 1518, 1557, 1616, 1626, 1665, 1770, 1857, 3022, 3085, 3090, 3105, 3159, 3186, 3189, 3208, 3220, 3594, 3600, 3729
Zero-point energy: 139.2 kcal/mol
Entropy at 298.15 K (vibrations below 60 cm^-1 counted as 60): 506.5 J/(mol K)
Rotational constants (GHz): 0.908, 0.346, 0.286

## COc1ccc([C@@H]2C(=O)N[C@@H]2OC(F)(F)F)cc1, C11H10F3NO3

Frequencies (harmonic, cm-1): 7, 32, 35, 54, 84, 98, 108, 145, 176, 230, 255, 286, 314, 356, 390, 404, 422, 433, 484, 508, 523, 532, 584, 621, 645, 653, 664, 696, 731, 792, 809, 827, 835, 846, 918, 946, 962, 975, 997, 1021, 1034, 1082, 1102, 1130, 1173, 1183, 1185, 1191, 1204, 1214, 1223, 1267, 1289, 1312, 1320, 1337, 1342, 1354, 1398, 1424, 1455, 1480, 1507, 1518, 1559, 1630, 1667, 1872, 3024, 3084, 3092, 3113, 3161, 3171, 3192, 3207, 3223, 3625
Zero-point energy: 128.3 kcal/mol
Entropy at 298.15 K (vibrations below 60 cm^-1 counted as 60): 537.8 J/(mol K)
Rotational constants (GHz): 0.617, 0.247, 0.202

## COc1ccc([C@@H]2C(=O)N[C@H]2[S@@](C)=O)cc1, C11H13NO3S

Frequencies (harmonic, cm-1): 20, 35, 53, 64, 82, 102, 140, 171, 203, 208, 253, 258, 271, 319, 347, 380, 386, 423, 425, 468, 518, 540, 560, 645, 661, 696, 706, 735, 801, 816, 826, 853, 886, 931, 948, 956, 976, 980, 1012, 1031, 1047, 1082, 1114, 1129, 1139, 1183, 1185, 1198, 1212, 1215, 1233, 1286, 1306, 1319, 1333, 1340, 1372, 1384, 1451, 1457, 1474, 1480, 1507, 1517, 1557, 1630, 1666, 1868, 3024, 3040, 3065, 3071, 3093, 3143, 3161, 3162, 3169, 3172, 3208, 3222, 3622
Zero-point energy: 142.3 kcal/mol
Entropy at 298.15 K (vibrations below 60 cm^-1 counted as 60): 534.4 J/(mol K)
Rotational constants (GHz): 0.918, 0.237, 0.207